Calculated reaction enthalpies from bond strengths (gas phase, 298.15 K, bond dissociation enthalpies in kcal/mol, machine-learned potential, ±0.6 kcal/mol):

CC(=O)C1COC([N+](=O)[O-])C1 + hydrogen peroxide, OO -> O=[N+]([O-])C1CC(O)CO1 + acetic acid, CC(=O)O: ΔH -73.0 kcal/mol
  broken: C-C in CC(=O)C1COC([N+](=O)[O-])C1 81.1, O-O in hydrogen peroxide, OO 50.1
  formed: C-O in O=[N+]([O-])C1CC(O)CO1 94.9, C-O in acetic acid, CC(=O)O 109.3